# Calculated reaction thermochemistry (isolated molecules, 298.15 K, ±0.02 eV)

reaction: type | ΔH (eV) | Gibbs energy of reaction (eV)
- CN(C)C=CCCO + C -> CCC=CN(C)C + CO: exchange of groups with methane | 0.329 | 0.230
- CC(C)C(=O)O -> CCC + O=C=O: loss of carbon dioxide | -0.243 | -0.679
- C=CC(F)CP(C)C + ClCl -> C=CC(F)C(Cl)P(C)C + Cl: chlorination of a saturated carbon | -1.213 | -1.178
- C=COC(C=C)C=C + C=CC=C -> C=CC(C=C)OC1CC=CCC1: Diels-Alder reaction with 1,3-butadiene | -1.684 | -1.057
- NC(=O)c1nc[nH]n1 + O -> N + O=C(O)c1nc[nH]n1: hydrolysis of the C(=O)-N bond | 0.193 | 0.217
- NCCON=O + C -> CCN + CON=O: exchange of groups with methane | 0.271 | 0.161
- CP(C)C(O)CO + ClCl -> CP(C)C(O)C(O)Cl + Cl: chlorination of a saturated carbon | -1.484 | -1.444
- C=C(C)NC(N)=S + BrBr -> CC(Br)(CBr)NC(N)=S: addition of bromine to the C=C bond | -1.118 | -0.594